Bond dissociation enthalpies (computed, isolated molecules, 298.15 K, ±0.6 kcal/mol)

CC(=O)Nc1ccnc(C(=O)O)n1:

bond	radicals formed	bond dissociation enthalpy (kcal/mol)
C-C	[CH3] + O=[C]Nc1ccnc(C(=O)O)n1	90.4
C-N	C[C]=O + [NH]c1ccnc(C(=O)O)n1	93.4
C-H	[CH2]C(=O)Nc1ccnc(C(=O)O)n1 + [H]	98.0
C-C	CC(=O)Nc1ccn[c]n1 + O=[C]O	100.0
C-H	CC(=O)Nc1c[c]nc(C(=O)O)n1 + [H]	109.4
C-O	CC(=O)Nc1ccnc([C]=O)n1 + [OH]	110.8
N-H	CC(=O)[N]c1ccnc(C(=O)O)n1 + [H]	111.0
O-H	CC(=O)Nc1ccnc(C([O])=O)n1 + [H]	111.0
C-N	CC([NH])=O + O=C(O)c1n[c]ccn1	113.9
C-H	CC(=O)Nc1[c]cnc(C(=O)O)n1 + [H]	115.7

CC(=O)OCOc1cccc(CO)c1:

bond	radicals formed	bond dissociation enthalpy (kcal/mol)
C-O	[CH2]OC(C)=O + [O]c1cccc(CO)c1	68.9
C-O	[CH2]c1cccc(OCOC(C)=O)c1 + [OH]	81.2
C-H	CC(=O)OCOc1cccc([CH]O)c1 + [H]	84.7
C-O	CC([O])=O + [CH2]Oc1cccc(CO)c1	89.3
C-C	[CH3] + O=[C]OCOc1cccc(CO)c1	94.9
C-O	C[C]=O + [O]COc1cccc(CO)c1	97.0
C-H	[CH2]C(=O)OCOc1cccc(CO)c1 + [H]	98.4
C-C	CC(=O)OCOc1c[c]ccc1 + [CH2]O	99.0
C-H	CC(=O)O[CH]Oc1cccc(CO)c1 + [H]	99.1
C-O	CC(=O)OC[O] + OCc1c[c]ccc1	99.6
O-H	CC(=O)OCOc1cccc(C[O])c1 + [H]	105.1
C-H	CC(=O)OCOc1c[c]cc(CO)c1 + [H]	112.5
C-H	CC(=O)OCOc1[c]ccc(CO)c1 + [H]	113.2
C-H	CC(=O)OCOc1[c]c(CO)ccc1 + [H]	113.8
C-H	CC(=O)OCOc1cc[c]c(CO)c1 + [H]	114.3

C=CN1C=CNC=C1:

bond	radicals formed	bond dissociation enthalpy (kcal/mol)
N-H	C=CN1C=C[N]C=C1 + [H]	62.2
C-N	[CH]=C + C1=CNC=C[N]1	64.0
C-H	C=CN1C=[C]NC=C1 + [H]	100.1
C-H	C=CN1[C]=CNC=C1 + [H]	100.4
C-H	C=[C]N1C=CNC=C1 + [H]	104.5
C-H	[CH]=CN1C=CNC=C1 + [H]	113.1

OCc1cccc(S)c1:

bond	radicals formed	bond dissociation enthalpy (kcal/mol)
S-H	OCc1cccc([S])c1 + [H]	80.5
C-O	[OH] + [CH2]c1cccc(S)c1	81.5
C-H	O[CH]c1cccc(S)c1 + [H]	83.1
C-S	OCc1c[c]ccc1 + [SH]	87.7
C-C	[CH2]O + Sc1c[c]ccc1	99.2
O-H	[O]Cc1cccc(S)c1 + [H]	105.0
C-H	OCc1c[c]cc(S)c1 + [H]	112.6
C-H	OCc1[c]ccc(S)c1 + [H]	113.4
C-H	OCc1[c]c(S)ccc1 + [H]	113.6
C-H	OCc1cc[c]c(S)c1 + [H]	113.6

C=CCC(OC)(OC)c1ccc(C#N)cc1:

bond	radicals formed	bond dissociation enthalpy (kcal/mol)
C-C	[CH2]C=C + CO[C](OC)c1ccc(C#N)cc1	63.3
C-O	C=CC[C](OC)c1ccc(C#N)cc1 + C[O]	78.8
C-O	C=CCC([O])(OC)c1ccc(C#N)cc1 + [CH3]	84.3
C-H	C=C[CH]C(OC)(OC)c1ccc(C#N)cc1 + [H]	86.1
C-H	[CH2]OC(CC=C)(OC)c1ccc(C#N)cc1 + [H]	97.3
C-C	C=CC[C](OC)OC + N#Cc1cc[c]cc1	101.5
C-C	[CH]=C + [CH2]C(OC)(OC)c1ccc(C#N)cc1	101.9
C-H	C=[C]CC(OC)(OC)c1ccc(C#N)cc1 + [H]	108.3
C-H	[CH]=CCC(OC)(OC)c1ccc(C#N)cc1 + [H]	111.1
C-H	C=CCC(OC)(OC)c1[c]cc(C#N)cc1 + [H]	113.7
C-H	C=CCC(OC)(OC)c1c[c]c(C#N)cc1 + [H]	114.3
C-C	C=CCC(OC)(OC)c1cc[c]cc1 + [C]#N	134.1

COc1cc2ccc(S)cc2o1:

bond	radicals formed	bond dissociation enthalpy (kcal/mol)
C-O	[CH3] + [O]c1cc2ccc(S)cc2o1	44.7
S-H	COc1cc2ccc([S])cc2o1 + [H]	77.3
C-S	COc1cc2cc[c]cc2o1 + [SH]	87.6
C-H	[CH2]Oc1cc2ccc(S)cc2o1 + [H]	99.5
C-O	C[O] + Sc1ccc2c[c]oc2c1	110.7
C-H	COc1cc2c[c]c(S)cc2o1 + [H]	113.2
C-H	COc1cc2[c]cc(S)cc2o1 + [H]	113.3
C-H	COc1cc2ccc(S)[c]c2o1 + [H]	115.2
C-H	COc1[c]c2ccc(S)cc2o1 + [H]	121.1

Cc1ccc(-c2ccc(C(C)(C)C)cc2)cc1:

bond	radicals formed	bond dissociation enthalpy (kcal/mol)
C-C	C[C](C)c1ccc(-c2ccc(C)cc2)cc1 + [CH3]	75.3
C-H	[CH2]c1ccc(-c2ccc(C(C)(C)C)cc2)cc1 + [H]	88.7
C-C	Cc1ccc(-c2cc[c]cc2)cc1 + C[C](C)C	98.6
C-H	[CH2]C(C)(C)c1ccc(-c2ccc(C)cc2)cc1 + [H]	102.2
C-C	[CH3] + CC(C)(C)c1ccc(-c2cc[c]cc2)cc1	103.4
C-H	Cc1ccc(-c2c[c]c(C(C)(C)C)cc2)cc1 + [H]	111.2
C-H	Cc1ccc(-c2[c]cc(C(C)(C)C)cc2)cc1 + [H]	112.1
C-H	Cc1c[c]c(-c2ccc(C(C)(C)C)cc2)cc1 + [H]	112.3
C-H	Cc1[c]cc(-c2ccc(C(C)(C)C)cc2)cc1 + [H]	112.4
C-C	Cc1cc[c]cc1 + CC(C)(C)c1cc[c]cc1	118.8

CCCCCc1ccccc1:

bond	radicals formed	bond dissociation enthalpy (kcal/mol)
C-C	[CH2]CCC + [CH2]c1ccccc1	77.2
C-H	CCCC[CH]c1ccccc1 + [H]	88.0
C-C	[CH2]C + [CH2]CCc1ccccc1	88.6
C-C	[CH3] + [CH2]CCCc1ccccc1	89.2
C-C	[CH2]CC + [CH2]Cc1ccccc1	89.5
C-H	C[CH]CCCc1ccccc1 + [H]	98.3
C-H	CC[CH]CCc1ccccc1 + [H]	98.9
C-H	CCC[CH]Cc1ccccc1 + [H]	99.3
C-H	[CH2]CCCCc1ccccc1 + [H]	101.4
C-C	[CH2]CCCC + [c]1ccccc1	102.7
C-H	CCCCCc1[c]cccc1 + [H]	112.4
C-H	CCCCCc1c[c]ccc1 + [H]	112.4
C-H	CCCCCc1cc[c]cc1 + [H]	112.9